## Calculated conformers (isolated molecules, atoms numbered as in the SMILES, hydrogens last, machine-learned potential, ±0.1 kcal/mol)

### C=C[C@@H](Oc1ccccc1)S/C=C/CC(C)=O

{"conformer": "1", "shape": "C1-C2-C3-O4 -6°; C2-C3-O4-C5 -177°; C3-O4-C5-C6 -116°; C2-C3-S11-C12 152°; C3-S11-C12-C13 144°", "delta_e_kcal_per_mol": 0.00}
{"conformer": "2", "shape": "C1-C2-C3-O4 -1°; C2-C3-O4-C5 -164°; C3-O4-C5-C6 3°; C2-C3-S11-C12 -59°; C3-S11-C12-C13 162°", "delta_e_kcal_per_mol": 0.06}
{"conformer": "3", "shape": "C1-C2-C3-O4 -143°; C2-C3-O4-C5 -167°; C3-O4-C5-C6 -169°; C2-C3-S11-C12 -68°; C3-S11-C12-C13 -97°", "delta_e_kcal_per_mol": 0.79}
{"conformer": "4", "shape": "C1-C2-C3-O4 126°; C2-C3-O4-C5 -164°; C3-O4-C5-C6 4°; C2-C3-S11-C12 -65°; C3-S11-C12-C13 143°", "delta_e_kcal_per_mol": 1.18}
{"conformer": "5", "shape": "C1-C2-C3-O4 129°; C2-C3-O4-C5 -171°; C3-O4-C5-C6 -163°; C2-C3-S11-C12 -60°; C3-S11-C12-C13 -87°", "delta_e_kcal_per_mol": 1.53}

### C=C[C@@H](Oc1ccccc1)S/C=C\CC(C)=O

{"conformer": "1", "shape": "C1-C2-C3-O4 132°; C2-C3-O4-C5 -164°; C3-O4-C5-C6 -178°; C2-C3-S11-C12 74°; C3-S11-C12-C13 137°", "delta_e_kcal_per_mol": 0.00}
{"conformer": "2", "shape": "C1-C2-C3-O4 124°; C2-C3-O4-C5 -164°; C3-O4-C5-C6 3°; C2-C3-S11-C12 -62°; C3-S11-C12-C13 148°", "delta_e_kcal_per_mol": 0.65}
{"conformer": "3", "shape": "C1-C2-C3-O4 -4°; C2-C3-O4-C5 -87°; C3-O4-C5-C6 -167°; C2-C3-S11-C12 -60°; C3-S11-C12-C13 157°", "delta_e_kcal_per_mol": 0.86}
{"conformer": "4", "shape": "C1-C2-C3-O4 -8°; C2-C3-O4-C5 -84°; C3-O4-C5-C6 10°; C2-C3-S11-C12 -62°; C3-S11-C12-C13 148°", "delta_e_kcal_per_mol": 0.90}
{"conformer": "5", "shape": "C1-C2-C3-O4 123°; C2-C3-O4-C5 -170°; C3-O4-C5-C6 -176°; C2-C3-S11-C12 -77°; C3-S11-C12-C13 -149°", "delta_e_kcal_per_mol": 0.93}

### C=C[C@@H](Oc1ccccc1)S/C=C/CF

{"conformer": "1", "shape": "C1-C2-C3-O4 -2°; C2-C3-O4-C5 -164°; C3-O4-C5-C6 -178°; C2-C3-S11-C12 -58°; C3-S11-C12-C13 165°", "delta_e_kcal_per_mol": 0.00}
{"conformer": "2", "shape": "C1-C2-C3-O4 -6°; C2-C3-O4-C5 -87°; C3-O4-C5-C6 -167°; C2-C3-S11-C12 168°; C3-S11-C12-C13 -155°", "delta_e_kcal_per_mol": 0.32}
{"conformer": "3", "shape": "C1-C2-C3-O4 124°; C2-C3-O4-C5 -164°; C3-O4-C5-C6 -179°; C2-C3-S11-C12 -65°; C3-S11-C12-C13 153°", "delta_e_kcal_per_mol": 0.42}
{"conformer": "4", "shape": "C1-C2-C3-O4 126°; C2-C3-O4-C5 -166°; C3-O4-C5-C6 7°; C2-C3-S11-C12 -61°; C3-S11-C12-C13 147°", "delta_e_kcal_per_mol": 0.87}
{"conformer": "5", "shape": "C1-C2-C3-O4 132°; C2-C3-O4-C5 -161°; C3-O4-C5-C6 -4°; C2-C3-S11-C12 71°; C3-S11-C12-C13 145°", "delta_e_kcal_per_mol": 0.94}